Computed geometry (gas phase, Å, at the energy minimum)

44
C16H24N2O2
H -0.935 -0.119 -1.307
H -2.909 -3.223 -1.694
H -0.179 -4.549 -1.986
H -0.056 -0.217 2.634
H -0.756 5.114 1.503
C -0.834 1.515 0.142
C 0.957 -2.543 -0.966
H -2.685 2.066 -0.803
H 0.763 -1.982 1.075
H 1.222 1.253 -1.502
C -2.254 -4.095 -1.685
O 2.525 3.231 2.225
C -1.868 2.386 -0.170
H -2.619 4.384 0.081
H -2.628 -4.816 -2.410
H -1.092 -3.770 -4.165
H 1.322 -2.113 -1.900
C 1.194 0.778 1.155
C -0.842 -3.674 -2.028
C 0.259 3.217 1.470
H 1.464 -3.501 -0.799
C 0.233 1.925 0.945
H -1.235 -0.588 0.357
C 0.964 0.159 2.535
C 1.257 -1.601 0.181
H 1.795 4.845 3.928
N 1.543 0.319 -1.272
H -2.289 -4.541 -0.693
H 0.248 -2.741 -3.663
C 0.858 -0.147 -0.057
H 1.124 0.911 3.306
H 1.654 -0.662 2.723
O -0.442 -2.760 -1.017
H 2.229 1.109 1.092
H 2.335 -1.632 0.371
C -1.834 3.684 0.332
H 0.121 4.754 3.539
N 1.075 4.613 3.268
C -0.649 0.081 -0.276
C -0.764 -3.052 -3.413
C 1.391 3.661 2.340
C -0.784 4.093 1.147
H 2.536 0.407 -1.085
H -1.415 -2.179 -3.460

Structure: CC(C)OCC[C@@]1(N)Cc2cccc(C(N)=O)c2[C@H]1C

24
C10H10FNO2
H -2.862 3.790 1.738
C -1.336 1.174 3.277
H 2.513 -4.074 -3.624
H 1.302 -4.375 -2.346
C -0.575 0.701 2.221
F -2.880 2.742 4.092
N 0.984 -0.125 -0.053
C -0.624 1.334 0.975
H 1.600 0.230 -2.058
C 0.177 0.851 -0.155
H 0.041 1.387 -1.102
O 2.100 -2.464 -2.484
H 0.841 -3.468 -3.795
H 2.750 -0.634 -1.028
C -2.218 2.931 1.851
C 1.152 -1.814 -1.791
H -1.317 0.704 4.248
O 0.024 -2.204 -1.663
C 1.693 -0.507 -1.249
C -2.143 2.283 3.069
C 1.651 -3.676 -3.101
H -1.488 2.933 -0.163
H 0.063 -0.163 2.340
C -1.448 2.444 0.802

Structure: COC(=O)C/N=C/c1ccc(F)cc1

24
C10H10FNO2
F -4.204 0.671 2.232
H 3.297 -3.143 -1.430
H 1.086 0.362 0.734
C -1.066 1.252 -0.348
C -3.181 0.861 1.386
O 3.025 -1.623 -0.046
H 2.384 -3.598 0.017
C 0.044 1.523 -1.293
H -1.656 3.317 -0.330
H 4.140 -3.291 0.138
H -0.215 2.172 -2.129
C -1.369 -0.030 0.115
C 3.217 -3.009 -0.355
O 1.117 -1.712 -1.224
C -2.433 -0.232 0.987
H 2.717 0.735 0.151
H -3.543 2.963 1.258
H -0.793 -0.874 -0.239
C -1.867 2.326 0.050
H -2.689 -1.217 1.347
C -2.923 2.142 0.931
C 1.743 0.352 -0.143
C 1.905 -1.094 -0.555
N 1.261 1.148 -1.253

Structure: COC(=O)C/N=C\c1ccc(F)cc1

37
C13H21BrN2
C 0.464 -0.962 -1.865
C -4.081 -1.344 2.763
H 3.309 -0.255 -1.750
C 1.550 0.909 -2.189
H -0.530 -1.379 -1.976
C -2.119 -0.672 2.161
H -1.561 -0.543 0.040
Br 1.528 -2.419 -1.150
C 0.579 0.389 -1.091
H 3.624 1.320 -2.474
C 3.181 1.347 -0.339
C -3.531 -0.028 2.175
C 3.004 0.792 -1.748
C 1.077 -0.256 -3.088
H -0.392 0.883 -1.216
H -3.885 0.123 1.154
C 2.370 0.521 0.643
H 0.416 0.235 2.256
H -3.003 -2.414 1.189
H 0.341 2.397 -2.892
H -3.663 0.894 2.738
C 0.053 0.106 1.241
N 0.959 0.511 0.278
N 1.329 2.228 -2.748
H 1.663 2.947 -2.119
C -1.189 -0.367 1.044
H -5.056 -1.688 2.426
H 1.844 -0.793 -3.641
H 0.296 0.065 -3.778
H -1.629 -0.487 3.119
H 2.781 -0.493 0.684
C -2.828 -2.051 2.203
H -4.068 -1.324 3.852
H -2.366 -2.843 2.790
H 4.231 1.312 -0.048
H 2.865 2.392 -0.288
H 2.437 0.947 1.645

Structure: N[C@@]12CCCN(/C=C/C3CCC3)[C@@H]1[C@H](Br)C2